# Conformers of C=Cc1nnc(S(=O)(=O)CCC)c2c1C[C@H](C(=O)CN(C)C)CC2, computed (isolated molecules, atoms numbered as in the SMILES, hydrogens last, ±0.1 kcal/mol)

| conformer | shape | energy above the lowest (kcal/mol) |
| --- | --- | --- |
| 1 | C1-C2-C3-N4 11°; N5-C6-S7-O8 -112°; C6-S7-C10-C11 75°; S7-C10-C11-C12 175°; C15-C16-C17-O18 -7° | 0.00 |
| 2 | C1-C2-C3-N4 13°; N5-C6-S7-O8 -120°; C6-S7-C10-C11 -178°; S7-C10-C11-C12 -179°; C15-C16-C17-O18 -32° | 2.28 |
| 3 | C1-C2-C3-N4 -159°; N5-C6-S7-O8 115°; C6-S7-C10-C11 176°; S7-C10-C11-C12 78°; C15-C16-C17-O18 -6° | 2.38 |
| 4 | C1-C2-C3-N4 13°; N5-C6-S7-O8 -131°; C6-S7-C10-C11 -88°; S7-C10-C11-C12 68°; C15-C16-C17-O18 -33° | 2.87 |
| 5 | C1-C2-C3-N4 -156°; N5-C6-S7-O8 -117°; C6-S7-C10-C11 175°; S7-C10-C11-C12 77°; C15-C16-C17-O18 -33° | 4.26 |